Geometry (calculated, gas phase, Å, at the energy minimum):

23
C6H10N6O
H -1.6038 -2.4525 -1.1076
C -0.5538 -0.1017 0.0049
N 0.0266 -0.4141 1.1396
N -0.5393 1.1821 -2.0536
C -1.9677 -1.4563 -1.3807
H -0.1018 1.9572 -2.5232
C 1.8651 0.7575 0.4530
H -1.3910 -1.0974 -2.2283
O 3.9216 1.8619 -0.0540
N -1.8580 -0.5306 -0.2506
H 4.6876 1.0206 2.1957
H -1.5447 1.1784 -2.0187
C -2.5660 -1.0429 0.9159
N 3.7523 0.7756 1.9333
N 1.2752 0.0324 1.3817
H -3.6063 -1.1918 0.6339
N 1.3267 1.1759 -0.7024
C 0.1000 0.7671 -0.9281
H 3.1601 0.2263 2.5291
H -2.1485 -1.9889 1.2703
C 3.2873 1.1973 0.7372
H -2.5084 -0.3212 1.7249
H -3.0131 -1.5346 -1.6723
SMILES: CN(C)c1nnc(C(N)=O)nc1N

37
C11H20N4O2
H -1.2252 0.5659 4.5348
C 0.5815 -0.0062 -5.3132
N 1.5544 0.8719 -1.3668
C -0.8104 -1.2463 3.4106
H -2.5147 2.0962 3.1888
H 0.3327 -1.3103 0.6236
C -1.6460 -0.0129 1.6807
O -1.1194 -1.2899 2.0156
C -0.5407 0.2278 3.7581
H 0.2854 1.8586 0.7825
N 1.1053 -0.7083 0.3735
C 0.3454 -2.2377 -4.3507
H -1.6006 0.1004 0.5981
C 0.5135 1.3494 1.7216
H -0.0181 -0.3493 -6.1529
H 0.0468 -1.8966 3.5733
H 1.3771 -2.5382 -4.5647
N 0.2290 -0.8011 -4.1484
H 1.6911 -0.3764 2.3168
C 0.7455 -0.3125 -2.9803
H -2.6928 0.0528 2.0002
C 1.4988 0.2194 1.4244
C 1.0805 -0.2309 -0.8965
H -0.0019 -2.7653 -3.4686
H 2.4451 0.6628 1.1190
H 0.3685 1.0391 -5.1135
H -1.6569 -1.6380 3.9789
H 1.0428 2.0765 2.3448
H -0.2819 -2.5156 -5.1942
C -1.5694 2.2933 2.6821
H -0.9906 2.9819 3.2978
H 0.4737 0.3853 4.1222
O 0.5340 -1.0441 -1.8459
H -1.7854 2.7944 1.7375
H 1.6428 -0.0993 -5.5644
C -0.7961 1.0018 2.4462
N 1.3566 0.8012 -2.7709
SMILES: CN(C)c1nnc(NCC[C@]2(C)CCOC2)o1